## Geometry and vibrations, computed (gas phase, Å, at the energy minimum)

### C[Si@@](CF)(C[N+](=O)[O-])c1n[nH]c(C(F)(F)F)n1, C6H8F4N4O2Si

Harmonic vibrations (cm^-1): 14, 25, 27, 41, 50, 53, 89, 110, 117, 140, 144, 148, 177, 203, 248, 285, 350, 359, 417, 420, 453, 491, 557, 590, 602, 620, 678, 711, 714, 732, 749, 764, 768, 794, 821, 839, 870, 942, 994, 1030, 1032, 1144, 1186, 1188, 1214, 1231, 1232, 1252, 1277, 1299, 1326, 1367, 1407, 1431, 1450, 1462, 1464, 1471, 1484, 1597, 1598, 3036, 3050, 3096, 3111, 3125, 3126, 3177, 3659
Zero-point energy: 102.4 kcal/mol
Entropy at 298.15 K (vibrations below 60 cm^-1 counted as 60): 586.3 J/(mol K)
Rotational constants (GHz): 0.936, 0.185, 0.177

25
C[Si@@](CF)(C[N+](=O)[O-])c1n[nH]c(C(F)(F)F)n1 C6H8F4N4O2Si
O 2.3761 2.1302 2.9549
C 0.5777 0.8541 2.2217
H 2.5330 1.2398 -0.3696
F -3.7418 0.5160 -3.4226
H 0.1974 1.8425 1.9859
C 2.4685 0.1783 -0.1304
N -1.5187 1.0830 -0.1410
C 0.7392 -2.0233 1.1817
Si 0.8530 -0.2147 0.6842
F -1.8741 0.0424 -4.3939
C -2.6297 -0.2292 -3.3370
O 2.3776 0.0056 3.3902
H 3.3038 -0.0747 0.5232
C -0.5949 0.1696 -0.4316
H 2.5718 -0.3849 -1.0579
H -3.1699 1.5994 -1.2475
C -1.9195 0.0854 -2.0567
H 1.5502 -2.3064 1.8532
N -2.3551 1.0136 -1.1909
F -2.9840 -1.5051 -3.3999
H -0.0927 0.3371 2.9053
N -0.8154 -0.4732 -1.6250
H 0.7482 -2.6895 0.3178
N 1.8712 1.0206 2.9240
F -0.4719 -2.2166 1.8620

### CC(=O)N[C@@H]1C(=O)N[C@@H]1c1ccc(C#N)cc1, C12H11N3O2

Harmonic vibrations (cm^-1): 28, 37, 41, 53, 73, 85, 118, 135, 151, 219, 235, 263, 323, 359, 384, 388, 409, 462, 482, 519, 543, 552, 577, 618, 648, 666, 681, 725, 748, 807, 827, 858, 876, 918, 946, 980, 993, 999, 1012, 1030, 1040, 1061, 1131, 1146, 1189, 1200, 1220, 1228, 1239, 1267, 1293, 1310, 1333, 1367, 1383, 1393, 1409, 1445, 1479, 1494, 1540, 1548, 1613, 1661, 1742, 1860, 2280, 3058, 3088, 3102, 3138, 3157, 3192, 3195, 3210, 3212, 3621, 3652
Zero-point energy: 134.8 kcal/mol
Entropy at 298.15 K (vibrations below 60 cm^-1 counted as 60): 535.9 J/(mol K)
Rotational constants (GHz): 0.742, 0.322, 0.264

28
CC(=O)N[C@@H]1C(=O)N[C@@H]1c1ccc(C#N)cc1 C12H11N3O2
H -0.7766 0.9752 3.3547
H -0.5754 3.5534 -0.9454
H 1.6131 -2.7236 0.2756
H 2.3439 0.3122 -0.4869
N 1.6189 -0.0005 -1.1072
H 0.8332 0.7326 -2.8869
O 0.5222 -1.7097 -2.0659
C -2.0424 -1.3597 3.5385
C -0.5973 1.3166 -1.3062
C -1.0007 0.6585 -0.0199
H -1.8989 -1.0057 -1.0350
C -0.6795 1.2074 1.2191
C 1.1829 2.4301 -1.5258
C 1.3909 -1.3293 -1.2997
H 3.0832 -1.7780 -0.0132
N -0.1183 2.6950 -1.2047
H -0.1588 2.1535 1.2701
H -1.3622 1.1743 -2.0678
O 2.1847 3.0922 -1.5397
C -1.6698 -0.5654 -0.0745
H 2.5994 -3.0640 -1.1420
C -1.6893 -0.6736 2.3290
C -1.0222 0.5491 2.3930
H -2.5305 -2.1801 1.0492
C -2.0136 -1.2324 1.0901
C 2.2403 -2.2718 -0.4912
N -2.3229 -1.9158 4.5150
C 0.8455 0.9594 -1.8223

### COC(=O)[C@@H]1CC[C@@H]([S@](C)=O)C1, C8H14O3S

Harmonic vibrations (cm^-1): 34, 39, 71, 110, 142, 156, 172, 207, 224, 232, 295, 308, 342, 378, 401, 492, 571, 612, 656, 702, 740, 802, 861, 877, 918, 931, 941, 948, 967, 982, 1030, 1052, 1082, 1097, 1105, 1164, 1185, 1196, 1210, 1214, 1241, 1262, 1285, 1302, 1330, 1332, 1352, 1362, 1416, 1455, 1472, 1480, 1480, 1494, 1497, 1506, 1508, 1782, 3046, 3049, 3060, 3066, 3066, 3087, 3100, 3106, 3125, 3129, 3148, 3152, 3158, 3181
Zero-point energy: 136.5 kcal/mol
Entropy at 298.15 K (vibrations below 60 cm^-1 counted as 60): 474.8 J/(mol K)
Rotational constants (GHz): 2.196, 0.411, 0.387

26
COC(=O)[C@@H]1CC[C@@H]([S@](C)=O)C1 C8H14O3S
C -0.3474 -0.6554 -0.8872
C -1.1483 0.9918 0.6758
S -0.4244 -0.2615 2.9908
H 1.3938 -1.7915 2.7548
O -0.0647 0.2552 -3.0409
H 0.0861 1.0193 -4.8984
H -0.8110 1.9252 0.2273
H -2.2714 -0.7405 0.0539
H -0.5582 -1.5677 -1.4423
H 0.4475 2.1893 -3.5982
H -2.1943 0.5069 -1.2006
O 1.3076 1.0151 -1.4372
O -1.3832 -1.3839 2.8135
C -1.6390 0.0222 -0.3998
H 1.4801 -1.0096 0.2683
H -1.9286 1.2319 1.3978
H 0.0132 -1.8240 0.8606
C 0.5740 1.1662 -3.9421
C 0.4081 -0.9079 0.4162
C 0.0577 0.2806 1.3277
H 0.8952 0.9640 1.4647
H 1.9140 -0.2332 3.4818
C 0.4099 0.2871 -1.7861
H 1.6353 0.9440 -4.0124
C 1.1432 -1.0019 3.4596
H 1.0049 -1.4219 4.4526

### O=C(O)OC(=O)c1cnc(/N=N/c2cnsn2)c(C(=O)Cl)c1, C10H4ClN5O5S

Harmonic vibrations (cm^-1): 20, 21, 33, 36, 44, 68, 73, 99, 106, 129, 146, 160, 196, 257, 295, 312, 339, 350, 394, 405, 436, 466, 508, 523, 536, 552, 573, 630, 656, 669, 688, 705, 736, 758, 767, 776, 802, 816, 831, 845, 875, 879, 908, 915, 976, 986, 995, 1018, 1127, 1166, 1206, 1212, 1244, 1286, 1290, 1338, 1360, 1396, 1431, 1468, 1479, 1502, 1552, 1601, 1642, 1757, 1810, 1937, 3200, 3230, 3247, 3405
Zero-point energy: 94.6 kcal/mol
Entropy at 298.15 K (vibrations below 60 cm^-1 counted as 60): 606.1 J/(mol K)
Rotational constants (GHz): 0.553, 0.094, 0.082

26
O=C(O)OC(=O)c1cnc(/N=N/c2cnsn2)c(C(=O)Cl)c1 C10H4ClN5O5S
O -2.3565 4.7264 3.0121
S 1.8086 -5.3483 -3.7038
H 0.8289 -0.5107 2.7514
O -1.2975 2.8444 2.4848
N 0.8423 -1.0080 0.7539
C 0.4283 -0.6674 -0.4611
O -0.8544 -0.0655 -2.9933
N 0.6719 -2.6758 -1.3915
H -0.8935 2.7463 4.7328
O -0.2227 1.4528 3.9192
H 1.7575 -1.9435 -4.0152
C -1.7382 3.8115 3.4294
C 1.1868 -3.4412 -2.4605
C 0.4950 -0.2175 1.7653
C -0.6752 1.3021 0.3264
N 1.1849 -4.7563 -2.3346
N 2.0800 -3.9503 -4.5039
C 1.6937 -2.9742 -3.7075
O -1.4069 3.5817 4.6762
Cl -1.2268 2.4339 -2.4402
C -0.5755 1.7509 2.7991
C -0.2576 0.9447 1.6035
H -1.2595 2.1953 0.1664
N 0.9046 -1.4575 -1.5422
C -0.7838 0.7452 -2.1282
C -0.3343 0.4808 -0.7384

### CC(=O)NCC(=O)C(=O)CC1CC1, C9H13NO3

Harmonic vibrations (cm^-1): 22, 29, 38, 50, 69, 83, 102, 141, 195, 257, 281, 321, 326, 366, 418, 444, 458, 542, 572, 612, 663, 704, 772, 812, 833, 842, 871, 912, 934, 987, 999, 1024, 1044, 1059, 1061, 1091, 1130, 1145, 1151, 1201, 1223, 1244, 1262, 1293, 1302, 1322, 1398, 1407, 1411, 1443, 1468, 1476, 1480, 1494, 1515, 1544, 1750, 1757, 1779, 3060, 3061, 3083, 3124, 3134, 3142, 3145, 3155, 3160, 3165, 3234, 3254, 3656
Zero-point energy: 133.7 kcal/mol
Entropy at 298.15 K (vibrations below 60 cm^-1 counted as 60): 506.4 J/(mol K)
Rotational constants (GHz): 1.191, 0.541, 0.423

26
CC(=O)NCC(=O)C(=O)CC1CC1 C9H13NO3
C 0.9991 1.9075 -1.4825
C -0.9945 -2.1618 1.0372
H -1.4805 -3.2986 2.7594
H 1.1027 2.6339 -2.2865
O -0.6341 0.8437 -2.8973
C -1.0109 -1.4211 -1.2493
O 1.2572 -0.8818 -0.6625
H 1.1253 0.9991 1.1365
H -0.6414 -4.2519 1.5179
H 0.7928 4.0851 1.2421
H -0.6273 2.9713 -0.4659
C -0.7021 -3.2798 2.0017
H 2.2497 3.1795 0.6306
C 0.5064 1.8817 1.0825
H -1.8794 -0.7954 -1.0552
C 0.3368 2.5224 -0.2679
C 1.1800 3.1904 0.7797
H 0.2434 -3.0655 2.4958
O -1.2679 -1.0327 1.4026
H 1.9791 1.5192 -1.2034
H -1.1199 -1.8227 -2.2557
H -0.3424 1.8766 1.7474
H -0.4913 -3.3410 -0.5471
C 0.2313 -0.5475 -1.2043
C 0.1404 0.7771 -1.9670
N -0.9525 -2.4879 -0.2889

### C=Cc1nccc(C(C)(C)C)n1, C10H14N2

Harmonic vibrations (cm^-1): 42, 76, 127, 156, 194, 234, 258, 276, 311, 320, 323, 325, 384, 426, 435, 529, 543, 582, 616, 716, 750, 829, 835, 866, 916, 952, 959, 967, 968, 1005, 1007, 1023, 1043, 1052, 1053, 1138, 1189, 1216, 1247, 1266, 1304, 1316, 1342, 1384, 1394, 1402, 1427, 1461, 1474, 1484, 1497, 1498, 1507, 1512, 1532, 1602, 1616, 1680, 3029, 3030, 3034, 3102, 3105, 3107, 3112, 3131, 3134, 3160, 3168, 3197, 3231, 3258
Zero-point energy: 139.2 kcal/mol
Entropy at 298.15 K (vibrations below 60 cm^-1 counted as 60): 442.8 J/(mol K)
Rotational constants (GHz): 1.885, 0.603, 0.507

26
C=Cc1nccc(C(C)(C)C)n1 C10H14N2
N 0.7748 0.2513 -0.4623
H -2.8224 0.0113 1.4078
N 0.2107 -0.4743 -2.6622
H -1.3390 2.0713 1.2450
C 2.7445 0.4991 -3.4959
H -0.7033 1.6972 2.8517
C -1.3178 -0.7846 -0.8539
C -2.0097 -0.5006 1.9241
H 2.1110 0.0509 -4.2473
H 0.3184 -0.5421 3.3343
C 1.0313 0.0900 -1.7628
H -2.2744 -1.1469 -0.5141
C -0.6462 0.0250 1.4880
C 0.4518 -0.7073 2.2646
C -0.9525 -0.9032 -2.1894
H -2.1352 -0.3293 2.9930
H 0.4115 -1.7811 2.0766
C 2.3355 0.5833 -2.2284
H -2.1045 -1.5722 1.7453
H 1.4338 -0.3424 1.9713
H 0.4059 1.9199 1.4870
C -0.5634 1.5253 1.7838
H -1.6234 -1.3614 -2.9056
H 2.9548 1.0286 -1.4624
C -0.4039 -0.1846 0.0042
H 3.7116 0.8768 -3.7925